**Heats of reaction, computed (isolated molecules, 298.15 K, machine-learned potential, ±0.03 eV)**

{"reaction": "CSC1CC(N(C)C)C(Cl)O1 + Cl = CSC1CC(N(C)C)CO1 + ClCl", "type": "reverse of the chlorination of a saturated carbon", "delta_h_ev": 1.419}
{"reaction": "CSC1OCC(N(C)C)C1Cl + Cl = CSC1CC(N(C)C)CO1 + ClCl", "type": "reverse of the chlorination of a saturated carbon", "delta_h_ev": 1.197}
{"reaction": "CN(C)C1COC(S(C)=O)C1 + O = CSC1CC(N(C)C)CO1 + OO", "type": "reverse of the oxidation of the sulfur atom with hydrogen peroxide", "delta_h_ev": 2.237}